Reaction energies (calculated, isolated molecules, 298.15 K, machine-learned potential, ±3 kJ/mol)

reaction,ΔH (kJ/mol),ΔG (kJ/mol)
C=Cc1ccc2cc(Br)oc2c1 + C=CC=C = Brc1cc2ccc(C3CC=CCC3)cc2o1,-156.6,-93.8
C=Cc1ccc2cc(Br)oc2c1 + C = C=C + Cc1ccc2cc(Br)oc2c1,29.5,23.1